**Geometry of COc1ccc([C@H]2CO2)s1, C7H8O2S, calculated (isolated molecules, Å, at the energy minimum)**

Rotational constants (GHz): 3.731, 0.613, 0.548

18
COc1ccc([C@H]2CO2)s1 C7H8O2S
O -0.468 1.959 -1.960
H 0.370 -4.384 0.994
H -0.160 3.856 -2.549
C 0.185 -0.021 1.013
H -0.462 3.676 -0.803
C 0.498 -3.311 1.069
C 0.042 3.251 -1.673
H -1.571 -2.881 0.487
C 0.251 1.201 0.274
C -0.419 -1.031 0.332
O -0.244 -2.691 2.123
S -0.933 -0.520 -1.240
H 0.559 -0.148 2.017
H 1.500 -2.926 0.932
C -0.633 -2.422 0.780
H 0.686 2.112 0.650
H 1.116 3.208 -1.489
C -0.315 1.070 -0.960